Calculated isomers (isolated molecules, 298.15 K)

C5H11N (±0.16 kcal/mol):

{"isomer": "CC/C(C)=N\\C", "relative_enthalpy_kcal_per_mol": 1.2}
{"isomer": "CC/C(C)=N/C", "relative_enthalpy_kcal_per_mol": 0.0}

C12H11F3N2O3S2 (±0.3 kcal/mol):

{"isomer": "CN[C@@H]1c2sc(OC(F)(F)F)cc2[C@@H]1S(=O)(=O)c1cc[nH]c1", "relative_enthalpy_kcal_per_mol": 0.6}
{"isomer": "CN[C@@H]1c2sc(OC(F)(F)F)cc2[C@H]1S(=O)(=O)c1cc[nH]c1", "relative_enthalpy_kcal_per_mol": 0.0}

C5H3F3N2O3 (±0.6 kcal/mol):

{"isomer": "CC(=O)c1noc(OC(F)(F)F)n1", "relative_enthalpy_kcal_per_mol": 58.3}
{"isomer": "O=C(OCC(F)(F)F)c1ncno1", "relative_enthalpy_kcal_per_mol": 54.8}
{"isomer": "NC(=O)c1cc(OC(F)(F)F)on1", "relative_enthalpy_kcal_per_mol": 48.4}
{"isomer": "O=c1cc(OC(F)(F)F)[nH]c(=O)[nH]1", "relative_enthalpy_kcal_per_mol": 0.0}

C12H13NO4 (±0.7 kcal/mol):

{"isomer": "C=CO[C@@H](/C=C/c1ccc([N+](=O)[O-])cc1)CO", "relative_enthalpy_kcal_per_mol": 75.4}
{"isomer": "COCCC(=O)/C=C/c1ccc([N+](=O)[O-])cc1", "relative_enthalpy_kcal_per_mol": 64.2}
{"isomer": "CC/C=C/C(=O)OCc1ccc([N+](=O)[O-])cc1", "relative_enthalpy_kcal_per_mol": 44.6}
{"isomer": "O=C(O)[C@@H](Cc1ccc([N+](=O)[O-])cc1)C1CC1", "relative_enthalpy_kcal_per_mol": 42.7}
{"isomer": "CC[C@@H]1C(=O)OC[C@H]1c1ccc([N+](=O)[O-])cc1", "relative_enthalpy_kcal_per_mol": 30.6}
{"isomer": "COC(=O)COCOCc1ccc(C#N)cc1", "relative_enthalpy_kcal_per_mol": 0.0}